Computed positions (Å), relaxed molecules. Atoms in the order of the SMILES, hydrogens last

NC(=O)CC(=O)c1ccc([N+](=O)[O-])cc1:

23
NC(=O)CC(=O)c1ccc([N+](=O)[O-])cc1
N -0.150 -1.348 -3.546
C -1.030 -0.667 -2.775
O -1.439 0.446 -3.040
C -1.470 -1.419 -1.524
C -0.289 -1.595 -0.590
O 0.399 -2.594 -0.658
C 0.037 -0.499 0.368
C 0.945 -0.767 1.394
C 1.295 0.225 2.295
C 0.734 1.485 2.134
N 1.106 2.547 3.082
O 0.599 3.647 2.924
O 1.898 2.261 3.967
C -0.157 1.785 1.119
C -0.513 0.777 0.232
H 0.260 -0.875 -4.331
H 0.261 -2.203 -3.218
H -1.811 -2.416 -1.796
H -2.280 -0.859 -1.068
H 1.366 -1.759 1.473
H 1.986 0.046 3.104
H -0.552 2.784 1.031
H -1.193 1.001 -0.579

COCc1ccc(-c2ccc([N+](=O)[O-])cc2)o1:

28
COCc1ccc(-c2ccc([N+](=O)[O-])cc2)o1
C 2.614 0.246 3.659
O 1.371 0.912 3.704
C 1.293 1.976 2.778
C 1.311 1.532 1.358
C 2.225 1.647 0.359
C 1.666 0.993 -0.779
C 0.446 0.521 -0.389
C -0.597 -0.223 -1.072
C -1.760 -0.604 -0.395
C -2.758 -1.309 -1.050
C -2.580 -1.630 -2.387
N -3.635 -2.369 -3.085
O -4.632 -2.673 -2.448
O -3.453 -2.636 -4.265
C -1.437 -1.271 -3.085
C -0.448 -0.566 -2.422
O 0.221 0.848 0.914
H 3.439 0.943 3.834
H 2.771 -0.251 2.698
H 2.601 -0.498 4.449
H 0.360 2.491 2.996
H 2.124 2.676 2.922
H 3.179 2.138 0.431
H 2.112 0.886 -1.752
H -1.878 -0.345 0.646
H -3.661 -1.610 -0.544
H -1.339 -1.540 -4.125
H 0.446 -0.279 -2.956

C#CC[C@H](Br)CCC=O:

18
C#CC[C@H](Br)CCC=O
C -1.507 1.360 -2.569
C -1.733 0.919 -1.471
C -1.981 0.364 -0.141
C -0.770 -0.409 0.375
Br -1.291 -1.231 2.079
C 0.450 0.471 0.569
C 1.689 -0.260 1.051
C 2.262 -1.229 0.056
O 1.825 -1.403 -1.057
H -1.317 1.749 -3.538
H -2.219 1.167 0.558
H -2.845 -0.299 -0.180
H -0.548 -1.247 -0.278
H 0.656 0.933 -0.399
H 0.199 1.268 1.271
H 1.497 -0.808 1.978
H 2.487 0.449 1.290
H 3.146 -1.794 0.402

CC(=O)C/C(C)=C\OC(C)=O:

23
CC(=O)C/C(C)=C\OC(C)=O
C -2.125 1.210 0.474
C -2.147 -0.233 0.905
O -3.169 -0.879 0.959
C -0.799 -0.858 1.230
C -0.186 -1.368 -0.048
C -0.726 -2.652 -0.598
C 0.769 -0.705 -0.696
O 1.243 0.497 -0.194
C 2.275 1.082 -0.864
C 2.663 2.364 -0.195
O 2.780 0.617 -1.848
H -1.855 1.830 1.330
H -1.362 1.364 -0.287
H -3.103 1.504 0.104
H -0.972 -1.687 1.914
H -0.147 -0.121 1.695
H -0.535 -3.474 0.094
H -1.807 -2.589 -0.726
H -0.273 -2.894 -1.557
H 1.229 -1.030 -1.615
H 1.810 3.041 -0.181
H 2.947 2.167 0.837
H 3.489 2.814 -0.733

C=CCC[C@H](Br)c1ccc(C)cc1:

28
C=CCC[C@H](Br)c1ccc(C)cc1
C -0.643 -3.111 0.988
C 0.074 -3.193 -0.132
C 1.146 -2.226 -0.526
C 0.851 -1.528 -1.859
C -0.406 -0.674 -1.782
Br -0.768 0.060 -3.575
C -0.332 0.437 -0.780
C 0.677 1.399 -0.835
C 0.756 2.391 0.129
C -0.167 2.456 1.177
C -0.084 3.551 2.201
C -1.172 1.495 1.225
C -1.256 0.497 0.257
H -0.478 -2.311 1.699
H -1.406 -3.839 1.223
H -0.121 -4.005 -0.826
H 2.094 -2.759 -0.631
H 1.279 -1.482 0.261
H 0.723 -2.271 -2.648
H 1.696 -0.901 -2.142
H -1.274 -1.295 -1.579
H 1.392 1.382 -1.647
H 1.543 3.133 0.069
H -0.417 4.501 1.782
H -0.708 3.329 3.065
H 0.941 3.687 2.547
H -1.898 1.524 2.028
H -2.041 -0.245 0.314

C=C[C@H](S/C=C\OC(C)=O)c1ccc(C)cc1:

33
C=C[C@H](S/C=C\OC(C)=O)c1ccc(C)cc1
C 2.566 -2.518 -0.700
C 2.114 -1.399 -0.135
C 0.661 -1.070 -0.009
S 0.228 0.399 -1.020
C 0.632 -0.205 -2.608
C 0.194 0.343 -3.739
O -0.638 1.441 -3.680
C -1.138 1.902 -4.861
C -2.005 3.098 -4.618
O -0.899 1.402 -5.924
C 0.254 -0.753 1.408
C 0.821 0.319 2.099
C 0.446 0.592 3.406
C -0.505 -0.192 4.062
C -0.914 0.122 5.473
C -1.067 -1.259 3.368
C -0.694 -1.536 2.055
H 1.886 -3.262 -1.094
H 3.624 -2.721 -0.772
H 2.806 -0.663 0.254
H 0.062 -1.905 -0.374
H 1.312 -1.045 -2.664
H 0.453 -0.003 -4.727
H -1.411 3.888 -4.162
H -2.798 2.838 -3.921
H -2.422 3.437 -5.558
H 1.553 0.948 1.610
H 0.895 1.429 3.926
H -1.402 1.096 5.527
H -0.050 0.152 6.135
H -1.609 -0.622 5.856
H -1.807 -1.881 3.854
H -1.147 -2.369 1.533